Calculated geometry and vibrations (isolated molecules, Å, at the energy minimum)

CN(c1ccncc1)[C@H]1C[C@H]2CCCC[C@@]23CCCCC[C@H]13, C20H30N2

Frequencies (harmonic, cm-1): 12, 31, 49, 110, 119, 142, 166, 182, 183, 195, 225, 248, 269, 294, 303, 311, 318, 349, 366, 394, 402, 426, 432, 456, 465, 496, 522, 526, 543, 553, 596, 607, 624, 675, 692, 746, 766, 784, 811, 814, 824, 834, 844, 857, 876, 895, 909, 924, 932, 958, 965, 967, 980, 990, 999, 1005, 1033, 1040, 1059, 1070, 1083, 1090, 1098, 1106, 1109, 1118, 1127, 1134, 1141, 1147, 1150, 1178, 1182, 1210, 1227, 1240, 1244, 1251, 1254, 1257, 1281, 1286, 1290, 1295, 1300, 1311, 1314, 1348, 1352, 1363, 1367, 1369, 1374, 1374, 1379, 1383, 1386, 1387, 1393, 1417, 1421, 1440, 1455, 1457, 1467, 1484, 1490, 1491, 1495, 1498, 1502, 1505, 1510, 1513, 1514, 1524, 1528, 1548, 1593, 1645, 2956, 2991, 3014, 3018, 3018, 3019, 3020, 3027, 3036, 3038, 3039, 3040, 3051, 3060, 3062, 3066, 3070, 3076, 3080, 3083, 3087, 3093, 3096, 3107, 3118, 3143, 3164, 3167, 3217, 3225
Zero-point energy: 297.0 kcal/mol
Entropy at 298.15 K (vibrations below 60 cm^-1 counted as 60): 575.5 J/(mol K)
Rotational constants (GHz): 0.515, 0.176, 0.156

52
CN(c1ccncc1)[C@H]1C[C@H]2CCCC[C@@]23CCCCC[C@H]13
C -2.215 1.721 -1.164
N -1.021 1.208 -1.799
C -1.118 0.766 -3.098
C -0.007 0.337 -3.850
C -0.182 -0.062 -5.163
N -1.350 -0.080 -5.815
C -2.398 0.333 -5.101
C -2.347 0.754 -3.780
C 0.066 0.778 -0.933
C 0.781 1.882 -0.136
C 1.665 1.006 0.736
C 2.610 1.530 1.798
C 3.526 0.356 2.177
C 2.775 -0.946 2.491
C 1.682 -1.318 1.474
C 0.743 -0.123 1.266
C 0.002 0.200 2.575
C -0.899 -0.943 3.064
C -1.950 -1.534 2.108
C -1.413 -2.372 0.939
C -0.832 -1.577 -0.249
C -0.362 -0.201 0.173
H -2.665 2.493 -1.786
H -2.967 0.946 -0.975
H -1.946 2.175 -0.214
H 0.992 0.336 -3.444
H 0.682 -0.383 -5.732
H -3.353 0.326 -5.612
H -3.263 1.052 -3.296
H 0.810 0.299 -1.564
H 1.340 2.565 -0.776
H 0.068 2.465 0.452
H 2.322 0.504 0.011
H 2.066 1.910 2.665
H 3.213 2.354 1.413
H 4.191 0.176 1.327
H 4.164 0.618 3.022
H 2.322 -0.871 3.482
H 3.498 -1.762 2.554
H 1.163 -2.207 1.828
H 2.143 -1.583 0.518
H 0.693 0.436 3.384
H -0.600 1.101 2.422
H -1.426 -0.582 3.951
H -0.267 -1.765 3.412
H -2.580 -2.191 2.712
H -2.616 -0.748 1.740
H -2.220 -3.008 0.573
H -0.658 -3.054 1.335
H -0.023 -2.142 -0.719
H -1.602 -1.452 -1.016
H -1.235 0.279 0.618

CN(c1ccncc1)[C@H]1CCC[C@@H]1S(N)(=O)=O, C11H17N3O2S

Frequencies (harmonic, cm-1): 31, 34, 52, 88, 134, 151, 164, 183, 193, 232, 258, 260, 278, 322, 340, 352, 399, 402, 443, 463, 498, 531, 545, 575, 605, 618, 642, 676, 745, 755, 814, 825, 835, 862, 873, 913, 934, 952, 967, 971, 1002, 1004, 1021, 1052, 1087, 1094, 1098, 1112, 1124, 1135, 1145, 1178, 1186, 1193, 1244, 1255, 1261, 1271, 1296, 1307, 1325, 1335, 1349, 1360, 1372, 1389, 1402, 1445, 1458, 1468, 1494, 1502, 1507, 1519, 1532, 1552, 1585, 1596, 1645, 3010, 3043, 3056, 3072, 3082, 3086, 3110, 3122, 3135, 3140, 3157, 3167, 3171, 3224, 3230, 3510, 3633
Zero-point energy: 178.4 kcal/mol
Entropy at 298.15 K (vibrations below 60 cm^-1 counted as 60): 527.8 J/(mol K)
Rotational constants (GHz): 0.685, 0.342, 0.273

34
CN(c1ccncc1)[C@H]1CCC[C@@H]1S(N)(=O)=O
C 1.674 -1.146 0.766
N 1.043 -0.125 -0.045
C 1.249 1.193 0.288
C 2.190 1.548 1.270
C 2.395 2.885 1.576
N 1.749 3.908 1.012
C 0.850 3.564 0.084
C 0.562 2.267 -0.309
C -0.072 -0.549 -0.867
C 0.299 -1.627 -1.924
C -0.724 -2.758 -1.760
C -1.931 -2.081 -1.111
C -1.260 -1.163 -0.093
S -2.399 0.036 0.550
N -1.547 0.738 1.764
O -2.642 0.993 -0.486
O -3.476 -0.670 1.169
H 1.405 -2.124 0.377
H 1.357 -1.090 1.812
H 2.759 -1.061 0.726
H 2.763 0.804 1.800
H 3.126 3.144 2.331
H 0.311 4.380 -0.380
H -0.200 2.123 -1.058
H -0.450 0.318 -1.395
H 1.325 -1.965 -1.793
H 0.233 -1.187 -2.917
H -0.970 -3.246 -2.700
H -0.336 -3.523 -1.084
H -2.633 -2.770 -0.649
H -2.472 -1.478 -1.844
H -0.919 -1.736 0.770
H -1.165 1.640 1.507
H -2.094 0.760 2.613

CN(c1ccncc1)[C@H]1CCCc2cc([N+](=O)[O-])ccc2C1, C17H19N3O2

Frequencies (harmonic, cm-1): 24, 32, 41, 51, 71, 92, 126, 148, 164, 173, 205, 226, 255, 289, 312, 334, 362, 370, 386, 399, 403, 435, 470, 478, 524, 526, 545, 555, 592, 604, 670, 676, 741, 747, 754, 765, 799, 817, 831, 837, 851, 854, 871, 905, 929, 942, 951, 969, 974, 988, 1001, 1003, 1012, 1071, 1090, 1094, 1104, 1127, 1131, 1137, 1148, 1151, 1172, 1209, 1226, 1241, 1249, 1251, 1261, 1283, 1301, 1312, 1329, 1349, 1359, 1371, 1375, 1381, 1384, 1386, 1402, 1430, 1455, 1456, 1471, 1486, 1490, 1495, 1500, 1507, 1527, 1531, 1544, 1585, 1596, 1638, 1645, 1662, 3008, 3020, 3024, 3027, 3034, 3064, 3079, 3086, 3089, 3091, 3092, 3166, 3169, 3180, 3182, 3216, 3218, 3230, 3236
Zero-point energy: 213.3 kcal/mol
Entropy at 298.15 K (vibrations below 60 cm^-1 counted as 60): 583.9 J/(mol K)
Rotational constants (GHz): 0.497, 0.155, 0.124

41
CN(c1ccncc1)[C@H]1CCCc2cc([N+](=O)[O-])ccc2C1
C 3.066 -0.613 -1.432
N 1.752 -1.087 -1.035
C 0.969 -1.653 -2.021
C -0.420 -1.836 -1.891
C -1.128 -2.447 -2.915
N -0.598 -2.886 -4.059
C 0.718 -2.697 -4.183
C 1.527 -2.096 -3.232
C 1.083 -0.437 0.089
C 1.998 -0.319 1.304
C 1.269 0.048 2.594
C 0.622 1.437 2.588
C -0.690 1.500 1.853
C -1.858 1.777 2.557
C -3.072 1.809 1.890
N -4.292 2.094 2.654
O -4.176 2.306 3.852
O -5.352 2.102 2.045
C -3.172 1.576 0.530
C -2.004 1.303 -0.169
C -0.764 1.263 0.471
C 0.464 0.918 -0.321
H 3.698 -1.447 -1.731
H 3.547 -0.126 -0.594
H 3.014 0.095 -2.265
H -0.967 -1.508 -1.022
H -2.197 -2.581 -2.805
H 1.162 -3.044 -5.108
H 2.579 -1.992 -3.442
H 0.274 -1.105 0.385
H 2.764 0.440 1.129
H 2.511 -1.273 1.438
H 1.998 0.015 3.405
H 0.510 -0.703 2.825
H 0.449 1.753 3.617
H 1.325 2.155 2.156
H -1.835 1.966 3.620
H -4.135 1.609 0.046
H -2.054 1.115 -1.233
H 1.222 1.701 -0.216
H 0.195 0.869 -1.376

CN(c1ccncc1)[C@H]1N[C@H]([Si](C)(C)C)C[C@@H]2CCCC[C@H]21, C18H31N3Si

Frequencies (harmonic, cm-1): 21, 27, 50, 64, 81, 92, 114, 134, 142, 147, 150, 156, 167, 171, 190, 195, 196, 224, 228, 264, 272, 305, 325, 341, 345, 352, 382, 404, 432, 452, 476, 502, 526, 545, 563, 593, 632, 675, 677, 694, 700, 710, 715, 749, 760, 764, 776, 805, 817, 824, 842, 846, 860, 864, 864, 883, 898, 922, 929, 953, 969, 973, 1001, 1002, 1004, 1048, 1072, 1078, 1094, 1097, 1115, 1117, 1134, 1140, 1144, 1148, 1162, 1173, 1216, 1230, 1245, 1259, 1261, 1276, 1286, 1288, 1295, 1296, 1302, 1316, 1320, 1333, 1352, 1358, 1368, 1371, 1379, 1384, 1384, 1390, 1401, 1418, 1438, 1457, 1458, 1460, 1461, 1468, 1469, 1473, 1476, 1479, 1489, 1491, 1493, 1503, 1509, 1513, 1530, 1543, 1592, 1645, 2900, 2988, 3006, 3008, 3012, 3016, 3021, 3022, 3023, 3026, 3027, 3032, 3060, 3061, 3064, 3067, 3072, 3076, 3083, 3104, 3106, 3108, 3109, 3110, 3115, 3164, 3166, 3212, 3224, 3229, 3519
Zero-point energy: 294.0 kcal/mol
Entropy at 298.15 K (vibrations below 60 cm^-1 counted as 60): 667.1 J/(mol K)
Rotational constants (GHz): 0.276, 0.216, 0.138

53
CN(c1ccncc1)[C@H]1N[C@H]([Si](C)(C)C)C[C@@H]2CCCC[C@H]21
C -1.695 1.785 0.312
N -1.125 1.229 -0.899
C -0.751 2.121 -1.878
C -1.122 3.477 -1.813
C -0.747 4.343 -2.828
N -0.029 4.004 -3.901
C 0.332 2.719 -3.953
C 0.019 1.761 -3.002
C -0.586 -0.135 -0.976
N 0.828 -0.253 -0.647
C 1.136 -0.190 0.788
Si 3.011 -0.150 1.026
C 3.374 0.198 2.826
C 3.710 1.220 -0.038
C 3.743 -1.790 0.518
C 0.486 -1.398 1.460
C -1.025 -1.399 1.259
C -1.681 -2.679 1.770
C -3.190 -2.660 1.549
C -3.531 -2.445 0.078
C -2.871 -1.179 -0.465
C -1.365 -1.224 -0.226
H -1.036 2.532 0.763
H -2.658 2.258 0.105
H -1.860 0.997 1.031
H -1.704 3.865 -0.994
H -1.046 5.383 -2.767
H 0.921 2.426 -4.814
H 0.382 0.757 -3.157
H -0.685 -0.401 -2.029
H 1.343 0.458 -1.152
H 0.724 0.724 1.254
H 2.941 1.149 3.141
H 2.973 -0.584 3.472
H 4.450 0.249 3.000
H 4.782 1.328 0.132
H 3.571 1.021 -1.102
H 3.241 2.180 0.187
H 3.418 -2.056 -0.489
H 4.833 -1.747 0.523
H 3.439 -2.591 1.193
H 0.903 -2.308 1.018
H 0.715 -1.414 2.529
H -1.441 -0.574 1.846
H -1.449 -2.813 2.829
H -1.245 -3.532 1.238
H -3.635 -3.590 1.906
H -3.629 -1.852 2.143
H -3.179 -3.305 -0.500
H -4.612 -2.393 -0.058
H -3.073 -1.071 -1.533
H -3.310 -0.307 0.025
H -0.997 -2.142 -0.701

CN(c1ccncc1)[C@H]1N[C@H]([Si](C)(C)C)C[C@@H]2CCCC[C@@H]21, C18H31N3Si

Frequencies (harmonic, cm-1): 25, 30, 38, 71, 76, 95, 112, 131, 140, 149, 157, 162, 170, 182, 190, 197, 215, 220, 226, 271, 283, 294, 310, 345, 352, 371, 379, 400, 429, 458, 484, 504, 543, 558, 613, 615, 626, 674, 677, 695, 700, 704, 715, 760, 761, 767, 777, 809, 819, 840, 845, 859, 861, 863, 872, 884, 912, 919, 923, 970, 977, 985, 1002, 1002, 1006, 1023, 1029, 1066, 1084, 1091, 1100, 1114, 1117, 1131, 1145, 1152, 1160, 1174, 1197, 1204, 1235, 1248, 1254, 1272, 1275, 1284, 1288, 1289, 1294, 1312, 1324, 1336, 1344, 1354, 1356, 1366, 1370, 1381, 1388, 1391, 1400, 1408, 1414, 1449, 1458, 1460, 1462, 1467, 1469, 1472, 1477, 1482, 1487, 1495, 1501, 1504, 1514, 1516, 1521, 1539, 1597, 1640, 2918, 2960, 2985, 3005, 3012, 3018, 3021, 3024, 3025, 3026, 3031, 3033, 3041, 3060, 3071, 3074, 3079, 3091, 3097, 3100, 3105, 3107, 3108, 3110, 3112, 3155, 3164, 3170, 3199, 3201, 3559
Zero-point energy: 293.8 kcal/mol
Entropy at 298.15 K (vibrations below 60 cm^-1 counted as 60): 662.7 J/(mol K)
Rotational constants (GHz): 0.329, 0.211, 0.152

53
CN(c1ccncc1)[C@H]1N[C@H]([Si](C)(C)C)C[C@@H]2CCCC[C@@H]21
C 0.920 2.647 1.652
N 0.941 1.772 0.486
C 1.945 2.056 -0.446
C 1.708 2.284 -1.806
C 2.782 2.523 -2.656
N 4.058 2.562 -2.276
C 4.279 2.351 -0.972
C 3.287 2.096 -0.041
C -0.364 1.356 -0.065
N -0.243 0.164 -0.885
C 0.271 -1.005 -0.157
Si 0.592 -2.414 -1.369
C -1.022 -3.036 -2.073
C 1.680 -1.755 -2.742
C 1.475 -3.788 -0.461
C -0.731 -1.364 0.937
C -0.990 -0.169 1.856
C -2.045 -0.462 2.924
C -3.454 -0.574 2.348
C -3.815 0.676 1.553
C -2.790 0.943 0.456
C -1.383 1.074 1.042
H 0.569 2.117 2.534
H 0.280 3.523 1.491
H 1.925 3.004 1.852
H 0.709 2.308 -2.214
H 2.595 2.704 -3.708
H 5.314 2.373 -0.657
H 3.556 1.903 0.988
H -0.772 2.155 -0.700
H 0.336 0.352 -1.690
H 1.230 -0.767 0.335
H -1.601 -2.210 -2.489
H -1.629 -3.522 -1.309
H -0.847 -3.761 -2.869
H 2.571 -1.267 -2.343
H 2.008 -2.563 -3.398
H 1.152 -1.029 -3.365
H 1.680 -4.627 -1.128
H 0.874 -4.166 0.368
H 2.428 -3.445 -0.055
H -1.663 -1.696 0.474
H -0.352 -2.197 1.535
H -0.042 0.044 2.361
H -2.033 0.348 3.661
H -1.778 -1.377 3.457
H -3.522 -1.449 1.696
H -4.171 -0.730 3.155
H -3.850 1.534 2.232
H -4.811 0.575 1.119
H -2.809 0.138 -0.280
H -3.042 1.862 -0.079
H -1.411 1.930 1.721

CN(c1ccncc1)c1cccc(CCO)c1C#CC1CC1, C19H20N2O

Frequencies (harmonic, cm-1): 33, 34, 37, 54, 59, 70, 85, 93, 106, 130, 155, 168, 188, 210, 244, 257, 283, 313, 319, 340, 379, 399, 404, 426, 450, 491, 503, 514, 534, 558, 566, 600, 624, 667, 675, 731, 746, 768, 793, 813, 820, 827, 829, 846, 857, 883, 898, 922, 942, 968, 982, 983, 993, 1000, 1004, 1056, 1060, 1085, 1087, 1088, 1096, 1117, 1120, 1129, 1137, 1142, 1170, 1183, 1202, 1208, 1212, 1226, 1248, 1262, 1274, 1289, 1310, 1315, 1364, 1375, 1387, 1398, 1400, 1421, 1454, 1462, 1471, 1480, 1493, 1499, 1502, 1509, 1518, 1524, 1541, 1600, 1613, 1634, 1648, 2288, 3004, 3028, 3050, 3091, 3104, 3111, 3144, 3149, 3153, 3163, 3169, 3179, 3181, 3193, 3203, 3207, 3217, 3240, 3254, 3820
Zero-point energy: 218.5 kcal/mol
Entropy at 298.15 K (vibrations below 60 cm^-1 counted as 60): 626.4 J/(mol K)
Rotational constants (GHz): 0.396, 0.229, 0.192

42
CN(c1ccncc1)c1cccc(CCO)c1C#CC1CC1
C -0.033 -2.880 1.077
N 0.720 -1.638 1.031
C 0.425 -0.634 1.926
C 1.046 0.622 1.850
C 0.731 1.589 2.787
N -0.139 1.427 3.793
C -0.715 0.226 3.861
C -0.484 -0.819 2.977
C 1.319 -1.317 -0.221
C 2.587 -1.805 -0.511
C 3.169 -1.537 -1.743
C 2.485 -0.772 -2.681
C 1.213 -0.270 -2.415
C 0.510 0.604 -3.414
C 0.705 2.083 -3.089
O 2.065 2.475 -3.168
C 0.619 -0.551 -1.170
C -0.683 -0.064 -0.850
C -1.765 0.373 -0.524
C -3.018 0.906 -0.072
C -3.057 1.614 1.267
C -3.697 0.272 1.122
H 0.045 -3.333 2.064
H -1.089 -2.726 0.836
H 0.395 -3.565 0.351
H 1.760 0.840 1.069
H 1.206 2.560 2.725
H -1.421 0.084 4.671
H -1.013 -1.749 3.112
H 3.105 -2.385 0.240
H 4.155 -1.918 -1.969
H 2.938 -0.560 -3.640
H 0.903 0.411 -4.413
H -0.559 0.385 -3.416
H 0.292 2.300 -2.100
H 0.177 2.694 -3.819
H 2.557 1.965 -2.520
H -3.664 1.296 -0.845
H -3.695 2.481 1.339
H -2.128 1.669 1.815
H -3.193 -0.569 1.573
H -4.774 0.214 1.093